Conformers (computed, gas phase, atoms numbered as in the SMILES, hydrogens last, ±0.4 kJ/mol)

**C#CC/C=C/C=C\C=O**

| conformer | shape | energy above the lowest (kJ/mol) |
| --- | --- | --- |
| 1 | C2-C3-C4-C5 124°; C4-C5-C6-C7 -180°; C6-C7-C8-O9 -180° | 0.00 |
| 2 | C2-C3-C4-C5 0°; C4-C5-C6-C7 180°; C6-C7-C8-O9 0° | 0.31 |
| 3 | C2-C3-C4-C5 2°; C4-C5-C6-C7 44°; C6-C7-C8-O9 -170° | 8.58 |
| 4 | C2-C3-C4-C5 123°; C4-C5-C6-C7 45°; C6-C7-C8-O9 -172° | 11.70 |
| 5 | C2-C3-C4-C5 123°; C4-C5-C6-C7 -43°; C6-C7-C8-O9 172° | 12.37 |

17
C#CC/C=C/C=C\C=O conformer 1, 0.00 kJ/mol
C 1.414 -3.351 2.010
C 1.563 -2.225 1.606
C 1.729 -0.865 1.091
C 0.880 -0.618 -0.121
C -0.012 0.377 -0.217
C -0.799 0.582 -1.419
C -1.720 1.542 -1.637
C -2.097 2.573 -0.669
O -2.936 3.419 -0.902
H 1.284 -4.339 2.374
H 1.484 -0.144 1.871
H 2.781 -0.717 0.836
H 1.013 -1.299 -0.954
H -0.146 1.044 0.625
H -0.609 -0.126 -2.218
H -2.242 1.587 -2.583
H -1.586 2.561 0.307

17
C#CC/C=C/C=C\C=O conformer 2, 0.31 kJ/mol
C -0.094 -2.877 1.557
C -0.913 -2.000 1.461
C -1.886 -0.920 1.333
C -1.416 0.242 0.506
C -0.217 0.341 -0.084
C 0.127 1.515 -0.859
C 1.288 1.755 -1.504
C 2.457 0.864 -1.555
O 2.553 -0.221 -1.018
H 0.631 -3.649 1.641
H -2.158 -0.560 2.329
H -2.809 -1.314 0.900
H -2.131 1.052 0.398
H 0.513 -0.451 0.007
H -0.641 2.280 -0.920
H 1.397 2.686 -2.046
H 3.301 1.258 -2.146

17
C#CC/C=C/C=C\C=O conformer 3, 8.58 kJ/mol
C -0.645 1.044 -3.412
C -0.016 0.294 -2.710
C 0.740 -0.610 -1.850
C 0.282 -0.642 -0.418
C -0.751 0.045 0.078
C -1.185 -0.025 1.473
C -0.397 0.002 2.563
C 1.047 0.267 2.540
O 1.760 0.117 3.511
H -1.190 1.702 -4.042
H 1.795 -0.328 -1.876
H 0.693 -1.621 -2.262
H 0.841 -1.307 0.230
H -1.351 0.647 -0.596
H -2.255 -0.111 1.628
H -0.826 -0.125 3.548
H 1.459 0.652 1.595

17
C#CC/C=C/C=C\C=O conformer 4, 11.70 kJ/mol
C 0.908 -1.586 3.000
C 0.712 -1.806 1.831
C 0.445 -2.031 0.410
C -0.182 -0.822 -0.223
C 0.335 -0.185 -1.279
C -0.265 0.989 -1.912
C -0.778 2.063 -1.285
C -0.687 2.309 0.161
O -1.282 3.216 0.708
H 1.084 -1.398 4.029
H -0.223 -2.889 0.312
H 1.373 -2.283 -0.105
H -1.111 -0.475 0.215
H 1.230 -0.584 -1.745
H -0.290 0.979 -2.996
H -1.251 2.851 -1.856
H -0.018 1.651 0.735

**C#CC/C=C\C=C/C=O**

| conformer | shape | energy above the lowest (kJ/mol) |
| --- | --- | --- |
| 1 | C2-C3-C4-C5 -122°; C4-C5-C6-C7 -180°; C6-C7-C8-O9 -179° | 0.00 |
| 2 | C2-C3-C4-C5 118°; C4-C5-C6-C7 -57°; C6-C7-C8-O9 176° | 7.54 |
| 3 | C2-C3-C4-C5 -132°; C4-C5-C6-C7 -53°; C6-C7-C8-O9 172° | 7.59 |

17
C#CC/C=C\C=C/C=O conformer 1, 0.00 kJ/mol
C 0.104 3.128 2.536
C 0.025 2.645 1.436
C -0.096 2.032 0.112
C -0.988 0.823 0.154
C -0.670 -0.431 -0.206
C 0.624 -0.857 -0.702
C 0.966 -2.109 -1.074
C 0.075 -3.271 -1.047
O 0.438 -4.381 -1.378
H 0.180 3.559 3.503
H 0.895 1.790 -0.266
H -0.524 2.766 -0.574
H -1.988 1.008 0.526
H -1.445 -1.178 -0.109
H 1.394 -0.100 -0.776
H 1.970 -2.313 -1.424
H -0.960 -3.110 -0.711

17
C#CC/C=C\C=C/C=O conformer 2, 7.54 kJ/mol
C 3.039 0.194 -0.694
C 2.150 -0.227 0.002
C 1.054 -0.705 0.846
C 0.262 0.432 1.427
C -1.033 0.691 1.210
C -1.958 -0.065 0.354
C -1.815 -0.336 -0.954
C -0.711 0.163 -1.787
O -0.580 -0.156 -2.951
H 3.819 0.554 -1.318
H 0.411 -1.370 0.269
H 1.476 -1.294 1.662
H 0.803 1.077 2.109
H -1.481 1.503 1.772
H -2.865 -0.406 0.841
H -2.564 -0.918 -1.476
H -0.007 0.863 -1.313

17
C#CC/C=C\C=C/C=O conformer 3, 7.59 kJ/mol
C -0.972 -3.588 -0.121
C -0.888 -2.390 -0.022
C -0.776 -0.934 0.077
C -0.186 -0.348 -1.176
C 0.813 0.543 -1.244
C 1.538 1.135 -0.115
C 1.005 1.755 0.951
C -0.427 2.047 1.092
O -0.915 2.484 2.113
H -1.047 -4.643 -0.197
H -0.172 -0.674 0.946
H -1.772 -0.519 0.249
H -0.592 -0.729 -2.104
H 1.184 0.805 -2.228
H 2.619 1.066 -0.171
H 1.638 2.118 1.750
H -1.050 1.874 0.200

**CC(=O)N/C=C/C=C/C=O**

| conformer | shape | energy above the lowest (kJ/mol) |
| --- | --- | --- |
| 1 | C1-C2-N4-C5 178°; C2-N4-C5-C6 180°; C5-C6-C7-C8 180°; C7-C8-C9-O10 180° | 0.00 |
| 2 | C1-C2-N4-C5 0°; C2-N4-C5-C6 180°; C5-C6-C7-C8 -180°; C7-C8-C9-O10 -180° | 6.31 |
| 3 | C1-C2-N4-C5 -178°; C2-N4-C5-C6 -1°; C5-C6-C7-C8 179°; C7-C8-C9-O10 180° | 7.51 |
| 4 | C1-C2-N4-C5 -178°; C2-N4-C5-C6 180°; C5-C6-C7-C8 180°; C7-C8-C9-O10 0° | 7.82 |
| 5 | C1-C2-N4-C5 0°; C2-N4-C5-C6 180°; C5-C6-C7-C8 -180°; C7-C8-C9-O10 0° | 12.01 |

19
CC(=O)N/C=C/C=C/C=O conformer 1, 0.00 kJ/mol
C 1.685 3.641 -0.625
C 1.665 2.271 -0.003
O 2.559 1.849 0.698
N 0.556 1.508 -0.311
C 0.393 0.215 0.144
C -0.679 -0.546 -0.142
C -0.806 -1.887 0.356
C -1.846 -2.711 0.117
C -1.852 -4.053 0.687
O -2.741 -4.864 0.530
H 2.095 4.342 0.094
H 0.700 3.973 -0.946
H 2.347 3.618 -1.490
H -0.162 1.907 -0.888
H 1.213 -0.133 0.758
H -1.479 -0.156 -0.761
H 0.009 -2.252 0.975
H -2.696 -2.422 -0.489
H -0.963 -4.300 1.297

19
CC(=O)N/C=C/C=C/C=O conformer 2, 6.31 kJ/mol
C 1.357 3.069 0.374
C 0.995 2.400 1.673
O 1.176 2.913 2.756
N 0.433 1.141 1.596
C 0.164 0.415 0.456
C -0.386 -0.813 0.447
C -0.640 -1.516 -0.783
C -1.189 -2.743 -0.869
C -1.406 -3.371 -2.169
O -1.897 -4.469 -2.323
H 0.476 3.200 -0.254
H 2.085 2.477 -0.179
H 1.781 4.038 0.609
H 0.211 0.741 2.495
H 0.428 0.897 -0.473
H -0.651 -1.296 1.380
H -0.366 -1.015 -1.708
H -1.485 -3.298 0.011
H -1.087 -2.770 -3.041

19
CC(=O)N/C=C/C=C/C=O conformer 3, 7.51 kJ/mol
C 0.374 3.109 -2.365
C 0.242 2.110 -1.243
O 0.105 2.431 -0.082
N 0.261 0.795 -1.656
C 0.114 -0.336 -0.861
C -0.065 -0.390 0.472
C -0.194 -1.670 1.124
C -0.364 -1.842 2.449
C -0.480 -3.186 3.004
O -0.630 -3.434 4.182
H -0.609 3.287 -2.800
H 1.042 2.760 -3.151
H 0.745 4.042 -1.955
H 0.392 0.634 -2.638
H 0.159 -1.254 -1.432
H -0.110 0.512 1.060
H -0.148 -2.556 0.496
H -0.417 -1.007 3.134
H -0.418 -4.004 2.261

19
CC(=O)N/C=C/C=C/C=O conformer 4, 7.82 kJ/mol
C -1.931 3.448 0.961
C -0.694 2.661 0.618
O 0.414 3.149 0.585
N -0.908 1.321 0.362
C 0.123 0.449 0.068
C -0.049 -0.861 -0.184
C 1.066 -1.718 -0.486
C 0.968 -3.035 -0.748
C 2.157 -3.843 -1.050
O 3.290 -3.411 -1.088
H -2.849 2.951 0.652
H -1.864 4.422 0.487
H -1.958 3.598 2.039
H -1.849 0.969 0.393
H 1.096 0.918 0.057
H -1.042 -1.296 -0.165
H 2.056 -1.274 -0.506
H 0.008 -3.537 -0.743
H 1.967 -4.911 -1.252

**CC(=O)N/C=C/C=C\C=O**

| conformer | shape | energy above the lowest (kJ/mol) |
| --- | --- | --- |
| 1 | C1-C2-N4-C5 178°; C2-N4-C5-C6 180°; C5-C6-C7-C8 180°; C7-C8-C9-O10 0° | 0.00 |
| 2 | C1-C2-N4-C5 178°; C2-N4-C5-C6 180°; C5-C6-C7-C8 -180°; C7-C8-C9-O10 -180° | 3.52 |
| 3 | C1-C2-N4-C5 0°; C2-N4-C5-C6 180°; C5-C6-C7-C8 -180°; C7-C8-C9-O10 0° | 7.04 |
| 4 | C1-C2-N4-C5 0°; C2-N4-C5-C6 -180°; C5-C6-C7-C8 180°; C7-C8-C9-O10 180° | 9.91 |
| 5 | C1-C2-N4-C5 -178°; C2-N4-C5-C6 -1°; C5-C6-C7-C8 180°; C7-C8-C9-O10 -180° | 10.04 |

19
CC(=O)N/C=C/C=C\C=O conformer 1, 0.00 kJ/mol
C 3.821 -0.346 0.712
C 2.641 0.564 0.495
O 2.720 1.772 0.549
N 1.445 -0.079 0.252
C 0.260 0.603 0.066
C -0.918 -0.004 -0.175
C -2.107 0.783 -0.362
C -3.355 0.325 -0.613
C -3.739 -1.082 -0.744
O -2.997 -2.041 -0.639
H 4.685 0.082 0.214
H 3.649 -1.357 0.349
H 4.032 -0.388 1.779
H 1.435 -1.083 0.205
H 0.365 1.677 0.131
H -0.996 -1.080 -0.235
H -1.976 1.858 -0.293
H -4.157 1.041 -0.734
H -4.810 -1.245 -0.957

19
CC(=O)N/C=C/C=C\C=O conformer 2, 3.52 kJ/mol
C 0.538 3.133 -2.271
C 0.812 2.433 -0.966
O 1.529 2.896 -0.106
N 0.206 1.202 -0.823
C 0.385 0.418 0.301
C -0.187 -0.785 0.482
C 0.053 -1.533 1.692
C -0.442 -2.746 2.021
C -1.334 -3.536 1.177
O -1.771 -4.622 1.503
H -0.337 2.743 -2.786
H 1.408 3.015 -2.915
H 0.407 4.192 -2.073
H -0.384 0.864 -1.563
H 1.037 0.868 1.037
H -0.832 -1.191 -0.286
H 0.708 -1.049 2.409
H -0.184 -3.196 2.970
H -1.611 -3.106 0.200

19
CC(=O)N/C=C/C=C\C=O conformer 3, 7.04 kJ/mol
C 3.314 -0.245 -0.744
C 2.660 -1.271 0.143
O 3.260 -2.208 0.624
N 1.314 -1.110 0.403
C 0.486 -0.109 -0.054
C -0.827 -0.028 0.242
C -1.614 1.057 -0.276
C -2.933 1.279 -0.068
C -3.823 0.441 0.738
O -3.506 -0.573 1.331
H 3.241 0.750 -0.308
H 4.358 -0.517 -0.851
H 2.842 -0.222 -1.726
H 0.922 -1.824 0.999
H 0.957 0.633 -0.682
H -1.307 -0.765 0.869
H -1.084 1.770 -0.900
H -3.392 2.145 -0.525
H -4.867 0.795 0.785

19
CC(=O)N/C=C/C=C\C=O conformer 4, 9.91 kJ/mol
C -0.392 2.610 2.149
C -1.414 2.359 1.073
O -2.399 3.049 0.920
N -1.195 1.283 0.236
C -0.136 0.401 0.262
C 0.013 -0.630 -0.591
C 1.154 -1.507 -0.488
C 1.441 -2.579 -1.258
C 0.617 -3.048 -2.369
O 0.905 -4.015 -3.046
H -0.316 1.756 2.821
H -0.710 3.483 2.709
H 0.591 2.793 1.718
H -1.910 1.162 -0.465
H 0.599 0.583 1.033
H -0.733 -0.797 -1.356
H 1.852 -1.265 0.307
H 2.336 -3.155 -1.070
H -0.304 -2.484 -2.585